Computed bond strengths of Nc1c[nH]c2ccccc12 (isolated molecules, 298.15 K, machine-learned potential, ±0.02 eV):

{"bond": "N-H", "radicals_formed": "NC1=C[N]c2ccccc21 + [H]", "bond_dissociation_enthalpy_ev": 3.475}
{"bond": "N-H", "radicals_formed": "[NH]c1c[nH]c2ccccc12 + [H]", "bond_dissociation_enthalpy_ev": 3.598}
{"bond": "C-N", "radicals_formed": "[NH2] + [c]1c[nH]c2ccccc12", "bond_dissociation_enthalpy_ev": 4.614}
{"bond": "C-H", "radicals_formed": "Nc1[c][nH]c2ccccc12 + [H]", "bond_dissociation_enthalpy_ev": 4.791}
{"bond": "C-H", "radicals_formed": "Nc1c[nH]c2ccc[c]c12 + [H]", "bond_dissociation_enthalpy_ev": 4.893}
{"bond": "C-H", "radicals_formed": "Nc1c[nH]c2c[c]ccc12 + [H]", "bond_dissociation_enthalpy_ev": 4.894}
{"bond": "C-H", "radicals_formed": "Nc1c[nH]c2cc[c]cc12 + [H]", "bond_dissociation_enthalpy_ev": 4.905}
{"bond": "C-H", "radicals_formed": "Nc1c[nH]c2[c]cccc12 + [H]", "bond_dissociation_enthalpy_ev": 4.916}